**Tautomeric equilibria, calculated (isolated molecules, 298.15 K, ±0.3 kcal/mol)**

| tautomer A | tautomer B | ΔH (A to B) (kcal/mol) | ΔG (A to B) (kcal/mol) | B at equilibrium (%) |
| --- | --- | --- | --- | --- |
| Nc1coc(N)n1 | N=c1[nH]c(N)co1 | 14.5 | 14.6 | <1 |